# Proton affinities of CC(=N)S(C)=O, computed (gas phase, 298.15 K, machine-learned potential, ±0.4 kcal/mol)

| ion formed | atom | proton affinity (kcal/mol) |
| --- | --- | --- |
| CC(=[NH2+])S(C)=O | N | 214.5 |
| CC(=N)S(C)=[OH+] | O | 211.5 |